Calculated positions (Å), relaxed positions (Å), forces (eV/Å, ±0.009) and work on the way back, half of force times distance (eV), distorted molecules. Atoms in the order of the SMILES, hydrogens last

## C=CCC(=N)Cc1ccccc1

{"atoms": ["C", "C", "C", "C", "N", "C", "C", "C", "C", "C", "C", "C", "H", "H", "H", "H", "H", "H", "H", "H", "H", "H", "H", "H", "H"],
 "positions": [[-1.547, 3.212, 2.046], [-0.791, 2.394, 1.419], [-1.029, 0.881, 1.212], [-1.337, 0.702, -0.409], [-1.767, 1.351, -1.219], [-1.186, -0.822, -0.765], [0.308, -1.255, -0.746], [0.747, -2.253, 0.07], [1.995, -2.58, 0.181], [2.858, -2.245, -0.796], [2.529, -1.091, -1.684], [0.982, -0.589, -1.562], [-2.648, 2.978, 2.206], [-1.361, 4.291, 1.964], [0.052, 2.863, 0.936], [-1.924, 0.527, 1.752], [-0.124, 0.307, 1.341], [-1.586, 2.479, -0.729], [-1.704, -0.946, -1.556], [-1.641, -1.366, 0.203], [0.039, -2.672, 0.946], [2.305, -3.365, 0.921], [3.846, -2.238, -0.838], [3.05, -0.51, -2.46], [0.813, 0.15, -2.157]],
 "relaxed_positions": [[-1.645, 3.269, 1.95], [-0.794, 2.441, 1.346], [-1.056, 0.988, 1.123], [-1.374, 0.635, -0.319], [-1.71, 1.463, -1.225], [-1.267, -0.826, -0.668], [0.174, -1.276, -0.71], [0.645, -2.276, 0.137], [1.979, -2.674, 0.096], [2.857, -2.069, -0.794], [2.396, -1.068, -1.643], [1.064, -0.673, -1.6], [-2.591, 2.914, 2.337], [-1.416, 4.317, 2.079], [0.144, 2.829, 0.963], [-1.9, 0.658, 1.738], [-0.193, 0.392, 1.433], [-1.729, 2.411, -0.846], [-1.741, -0.973, -1.637], [-1.807, -1.419, 0.074], [-0.037, -2.75, 0.832], [2.328, -3.454, 0.758], [3.894, -2.372, -0.825], [3.075, -0.593, -2.338], [0.705, 0.108, -2.257]],
 "forces": [[-4.694, 2.928, 0.465], [2.139, -3.511, -1.322], [-0.226, 2.61, -2.678], [5.292, -11.997, 11.751], [-3.798, 13.899, -8.121], [2.831, 0.407, 9.586], [-7.672, -1.054, 2.13], [-5.146, -0.83, 4.353], [3.114, -4.124, 1.745], [-1.299, 6.417, -4.421], [-5.195, -0.703, 1.796], [11.852, -2.788, -1.79], [1.605, -0.023, 0.706], [0.114, -0.493, 0.41], [0.692, -0.513, 0.036], [0.622, 0.015, -0.223], [0.02, -0.228, 0.567], [-1.487, -3.067, -1.964], [-3.219, -1.502, -5.626], [0.398, 0.816, -2.344], [1.265, 1.04, -2.393], [-0.28, 1.012, -0.625], [4.402, -1.691, 0.532], [0.558, -0.976, 0.682], [-1.887, 4.355, -3.252]],
 "work": [[0.291], [-0.037], [0.262], [0.833], [0.694], [0.349], [0.563], [0.418], [0.095], [0.561], [0.374], [0.637], [0.093], [0.014], [0.041], [0.01], [0.016], [0.325], [0.308], [0.097], [0.048], [0.003], [0.222], [0.089], [0.173]]}

Sum of the work: 6.479 eV. Energy above the relaxed shape: 6.782 eV

## C=CO[C@H](/C=C\S(C)(=O)=O)Cc1ccccc1

{"atoms": ["C", "C", "O", "C", "C", "C", "S", "C", "O", "O", "C", "C", "C", "C", "C", "C", "C", "H", "H", "H", "H", "H", "H", "H", "H", "H", "H", "H", "H", "H", "H", "H", "H"],
 "positions": [[-0.704, -3.278, 2.064], [-1.062, -3.661, 0.838], [-1.098, -2.929, -0.303], [-0.672, -1.568, -0.216], [-1.306, -0.899, -1.394], [-1.931, 0.276, -1.464], [-2.289, 1.381, -0.14], [-1.17, 2.711, -0.431], [-1.955, 0.787, 1.122], [-3.62, 1.861, -0.371], [0.858, -1.513, -0.317], [1.422, -0.133, -0.123], [1.425, 0.459, 1.141], [1.964, 1.725, 1.332], [2.507, 2.424, 0.257], [2.5, 1.849, -1.008], [1.958, 0.58, -1.195], [-0.759, -4.006, 2.857], [-0.382, -2.28, 2.314], [-1.385, -4.672, 0.633], [-1.124, -0.99, 0.99], [-1.22, -1.468, -2.316], [-2.334, 0.634, -2.402], [-1.377, 3.445, 0.344], [-0.15, 2.345, -0.352], [-1.371, 3.132, -1.412], [1.257, -2.189, 0.441], [1.149, -1.908, -1.291], [1.002, -0.076, 1.982], [1.959, 2.167, 2.32], [2.93, 3.407, 0.406], [2.92, 2.384, -1.848], [1.963, 0.134, -2.181]],
 "relaxed_positions": [[-0.704, -3.278, 2.064], [-1.062, -3.661, 0.838], [-1.098, -2.929, -0.303], [-0.672, -1.568, -0.216], [-1.306, -0.899, -1.394], [-1.931, 0.276, -1.464], [-2.289, 1.381, -0.14], [-1.17, 2.711, -0.431], [-1.955, 0.787, 1.122], [-3.62, 1.861, -0.371], [0.858, -1.513, -0.317], [1.422, -0.133, -0.123], [1.425, 0.459, 1.141], [1.964, 1.725, 1.332], [2.507, 2.424, 0.257], [2.5, 1.849, -1.008], [1.958, 0.58, -1.195], [-0.759, -4.006, 2.857], [-0.382, -2.28, 2.314], [-1.385, -4.672, 0.633], [-1.02, -1.124, 0.712], [-1.22, -1.468, -2.316], [-2.334, 0.634, -2.402], [-1.377, 3.445, 0.344], [-0.15, 2.345, -0.352], [-1.371, 3.132, -1.412], [1.257, -2.189, 0.441], [1.149, -1.908, -1.291], [1.002, -0.076, 1.982], [1.959, 2.167, 2.32], [2.93, 3.407, 0.406], [2.92, 2.384, -1.848], [1.963, 0.134, -2.181]],
 "forces": [[0.011, -0.009, 0.042], [0.021, -0.063, 0.022], [0.031, 0.362, 0.144], [-1.211, 1.287, 3.299], [-0.083, 0.082, 0.279], [0.016, -0.003, -0.003], [-0.023, 0.033, -0.07], [0.013, -0.021, -0.012], [-0.112, 0.213, 0.114], [0.011, -0.009, 0.006], [-0.14, 0.072, 0.285], [0.029, 0.002, -0.045], [-0.007, -0.017, 0.014], [0.0, 0.021, 0.024], [-0.012, -0.008, 0.011], [0.008, 0.017, -0.002], [-0.018, -0.02, 0.035], [-0.018, -0.019, -0.003], [0.034, -0.058, -0.005], [0.001, 0.014, 0.003], [1.445, -1.863, -4.047], [0.005, -0.028, 0.003], [-0.005, 0.008, 0.005], [-0.008, 0.018, 0.021], [0.001, -0.006, 0.003], [-0.003, -0.004, -0.004], [0.003, 0.006, -0.023], [-0.011, -0.008, -0.048], [0.008, 0.007, -0.008], [0.005, -0.01, -0.025], [0.01, 0.008, -0.001], [0.003, 0.001, -0.009], [-0.001, -0.006, -0.006]],
 "work": [[0.0], [0.0], [0.0], [0.0], [0.0], [0.0], [0.0], [0.0], [0.0], [0.0], [0.0], [0.0], [0.0], [0.0], [0.0], [0.0], [0.0], [0.0], [0.0], [0.0], [0.762], [0.0], [0.0], [0.0], [0.0], [0.0], [0.0], [0.0], [0.0], [0.0], [0.0], [0.0], [0.0]]}

Sum of the work: 0.762 eV. Energy above the relaxed shape: 1.025 eV

## C/C(C#N)=C\F

{"atoms": ["C", "C", "C", "N", "C", "F", "H", "H", "H", "H"],
 "positions": [[0.5, 1.027, -0.534], [-0.143, -0.216, 0.003], [-0.968, -0.993, -0.871], [-1.696, -1.654, -1.682], [-0.007, -0.666, 1.251], [0.74, -0.013, 2.14], [1.091, 1.51, 0.238], [1.145, 0.783, -1.375], [-0.261, 1.721, -0.888], [-0.466, -1.559, 1.646]],
 "relaxed_positions": [[0.5, 1.027, -0.534], [-0.143, -0.216, 0.003], [-0.968, -0.993, -0.871], [-1.63, -1.595, -1.608], [-0.007, -0.666, 1.251], [0.74, -0.013, 2.14], [1.091, 1.51, 0.238], [1.145, 0.783, -1.375], [-0.261, 1.721, -0.888], [-0.466, -1.559, 1.646]],
 "forces": [[0.0, 0.027, -0.016], [-0.09, -0.04, -0.194], [-4.991, -4.546, -5.526], [5.069, 4.612, 5.629], [0.009, -0.044, 0.122], [-0.008, -0.002, -0.021], [-0.001, 0.0, 0.007], [0.005, -0.005, -0.004], [0.005, -0.005, 0.008], [0.002, 0.002, -0.003]],
 "work": [[0.0], [0.0], [0.0], [0.512], [0.0], [0.0], [0.0], [0.0], [0.0], [0.0]]}

Sum of the work: 0.512 eV. Energy above the relaxed shape: 0.587 eV

## CC(C)[C@H]1C[C@H]1/C=C\F

{"atoms": ["C", "C", "C", "C", "C", "C", "C", "C", "F", "H", "H", "H", "H", "H", "H", "H", "H", "H", "H", "H", "H", "H"],
 "positions": [[0.064, -1.159, 2.29], [0.141, -0.801, 0.779], [-0.274, -2.017, -0.089], [-0.666, 0.399, 0.5], [-0.088, 1.789, 0.666], [-0.466, 1.316, -0.631], [0.741, 0.992, -1.61], [0.687, 1.125, -2.889], [-0.419, 1.547, -3.577], [0.74, -1.98, 2.524], [-0.965, -1.383, 2.565], [0.473, -0.314, 2.974], [1.205, -0.623, 0.538], [0.353, -2.812, 0.182], [-0.213, -1.757, -1.117], [-1.362, -2.293, 0.133], [-1.711, 0.256, 0.733], [-0.716, 2.513, 1.049], [0.87, 1.799, 0.999], [-1.287, 1.668, -1.192], [1.636, 0.651, -1.237], [1.512, 0.859, -3.624]],
 "relaxed_positions": [[0.071, -1.163, 2.285], [0.162, -0.813, 0.805], [-0.274, -1.985, -0.065], [-0.676, 0.407, 0.509], [-0.123, 1.782, 0.707], [-0.414, 1.288, -0.693], [0.701, 1.007, -1.613], [0.64, 1.129, -2.933], [-0.486, 1.527, -3.556], [0.686, -2.031, 2.522], [-0.96, -1.4, 2.554], [0.397, -0.329, 2.907], [1.206, -0.58, 0.576], [0.33, -2.87, 0.135], [-0.19, -1.742, -1.123], [-1.316, -2.24, 0.14], [-1.726, 0.279, 0.746], [-0.756, 2.558, 1.11], [0.921, 1.854, 0.986], [-1.291, 1.7, -1.17], [1.652, 0.687, -1.213], [1.447, 0.937, -3.621]],
 "forces": [[1.16, 1.521, 0.429], [0.888, -1.136, 0.473], [-2.26, 1.354, 1.519], [-0.961, 0.368, 0.371], [-2.168, -0.752, 0.73], [3.626, -1.683, -4.126], [-3.612, 0.939, 2.346], [0.69, -0.189, -3.997], [0.444, -0.15, 0.607], [-0.306, -0.362, -0.11], [0.079, -0.096, 0.155], [-0.951, -1.063, -1.282], [-0.319, 0.148, 0.136], [0.732, -1.328, 0.024], [0.19, 0.014, -0.942], [1.416, 0.261, -0.252], [-0.165, 0.135, 0.277], [-1.015, 1.384, 1.086], [2.736, 0.241, 0.475], [-0.852, 0.583, -0.084], [1.789, -0.673, 0.987], [-1.138, 0.483, 1.178]],
 "work": [[0.0], [0.022], [0.04], [0.008], [0.056], [0.246], [0.076], [0.071], [-0.007], [0.018], [0.0], [0.087], [0.006], [0.03], [0.005], [0.039], [0.005], [0.085], [0.073], [0.01], [0.014], [0.058]]}

Sum of the work: 0.939 eV. Energy above the relaxed shape: 0.953 eV